## Electron affinities of radicals (calculated, gas phase, 298.15 K, machine-learned potential, ±2 kJ/mol)

radical,anion,electron affinity (kJ/mol)
CN([CH]S(C)(=O)=O)N=O,CN([CH-]S(C)(=O)=O)N=O,235
[CH2]S(=O)(=O)CN(C)N=O,[CH2-]S(=O)(=O)CN(C)N=O,262
CN([CH]S(C)=O)N=O,CN([CH-]S(C)=O)N=O,193
[CH2]S(=O)CN(C)N=O,[CH2-]S(=O)CN(C)N=O,211